**Bonds broken and formed, calculated (isolated molecules, 298.15 K, bond dissociation enthalpies in kcal/mol, ±0.6 kcal/mol)**

CC(=O)OC1CCC(C#N)C1=O + chlorine, ClCl -> N#CC1CCC(Cl)C1=O + CC(=O)OCl
Broken: C-O in CC(=O)OC1CCC(C#N)C1=O 79.1, Cl-Cl in chlorine, ClCl 57.8
Formed: C-Cl in N#CC1CCC(Cl)C1=O 72.6, O-Cl in CC(=O)OCl 47.0
ΔH = 136.9 - 119.6 = 17.3 kcal/mol

N#CCC1CN1c1ccc(F)cc1 + methane, C -> acetonitrile, CC#N + CC1CN1c1ccc(F)cc1
Broken: C-C in N#CCC1CN1c1ccc(F)cc1 118.4, C-H in methane, C 104.7
Formed: C-C in acetonitrile, CC#N 122.3, C-H in CC1CN1c1ccc(F)cc1 99.8
ΔH = 223.1 - 222.1 = 1.0 kcal/mol

CS(=O)(=O)c1cnccc1N + ammonia, N -> Nc1ccncc1S(N)(=O)=O + methane, C
Broken: S-C in CS(=O)(=O)c1cnccc1N 72.9, N-H in ammonia, N 107.2
Formed: S-N in Nc1ccncc1S(N)(=O)=O 77.6, C-H in methane, C 104.7
ΔH = 180.1 - 182.3 = -2.2 kcal/mol

C[Si](C)(C)CC(=O)OO + hydrogen, [H][H] -> C[Si](C)(C)CC=O + hydrogen peroxide, OO
Broken: C-O in C[Si](C)(C)CC(=O)OO 83.0, H-H in hydrogen, [H][H] 104.1
Formed: C-H in C[Si](C)(C)CC=O 88.4, O-H in hydrogen peroxide, OO 86.9
ΔH = 187.1 - 175.3 = 11.8 kcal/mol